# Tautomers (calculated, gas phase, 298.15 K, machine-learned potential, ±3 kJ/mol)

tautomer A	tautomer B	ΔH (A to B) (kJ/mol)	ΔG (A to B) (kJ/mol)	B at equilibrium (%)
COC(=O)CCc1cccc(C(=N)O)c1	COC(=O)CCc1cccc(C(N)=O)c1	-54.3	-55.4	>99
COC(O)=CCc1cccc(C(N)=O)c1	COC(=O)CCc1cccc(C(N)=O)c1	-109.9	-109.3	>99
COC(O)=CCc1cccc(C(=N)O)c1	COC(=O)CCc1cccc(C(N)=O)c1	-158.1	-158.7	>99
COC1CC(N)CC=C1O	COC1CC(N)CCC1=O	-35.1	-35.9	>99
COC1=C(O)CCC(N)C1	COC1CC(N)CCC1=O	-26.7	-26.9	>99
CS(=O)C(C=CO)CC#N	CS(=O)C(CC#N)CC=O	-29.1	-27.8	>99
COC(O)=CC(O)(OC)c1ccc(C#N)cc1	COC(=O)CC(O)(OC)c1ccc(C#N)cc1	-109.2	-107.7	>99
O=S(=O)(N=c1cc2[nH]cccc-2nn1)C1CCCC1F	O=S(=O)(Nc1cc2ncccc2nn1)C1CCCC1F	-91.7	-90.5	>99
O=S(=O)(N=c1cc2ncccc2n[nH]1)C1CCCC1F	O=S(=O)(Nc1cc2ncccc2nn1)C1CCCC1F	-14.9	-15.3	>99
CN(C)CC1(C(=O)O)CC1=CO	CN(C)CC1(C(=O)O)CC1C=O	-89.6	-88.0	>99
COC(N=C(O)c1ccccc1)C(C)(C)C	COC(NC(=O)c1ccccc1)C(C)(C)C	-44.2	-47.7	>99
CC(C)CNC(O)=NCC(F)(F)F	CC(C)CNC(=O)NCC(F)(F)F	-67.7	-68.0	>99
CC(C)CN=C(O)NCC(F)(F)F	CC(C)CNC(=O)NCC(F)(F)F	-70.0	-71.9	>99